Conformers, calculated (gas phase, atoms numbered as in the SMILES, hydrogens last, ±0.4 kJ/mol):

C=C[C@H](COC)O/C=C/[Si](C)(C)C:

| conformer | shape | relative energy (kJ/mol) |
| --- | --- | --- |
| 1 | C1-C2-C3-C4 -101°; C2-C3-C4-O5 69°; C3-C4-O5-C6 -175°; C2-C3-O7-C8 -74°; C3-O7-C8-C9 -1° | 0.00 |
| 2 | C1-C2-C3-C4 -114°; C2-C3-C4-O5 -50°; C3-C4-O5-C6 -177°; C2-C3-O7-C8 -157°; C3-O7-C8-C9 0° | 3.60 |
| 3 | C1-C2-C3-C4 -119°; C2-C3-C4-O5 170°; C3-C4-O5-C6 176°; C2-C3-O7-C8 -77°; C3-O7-C8-C9 175° | 3.80 |
| 4 | C1-C2-C3-C4 -115°; C2-C3-C4-O5 -47°; C3-C4-O5-C6 -83°; C2-C3-O7-C8 -157°; C3-O7-C8-C9 -1° | 5.74 |
| 5 | C1-C2-C3-C4 -16°; C2-C3-C4-O5 74°; C3-C4-O5-C6 177°; C2-C3-O7-C8 -80°; C3-O7-C8-C9 2° | 9.87 |

C=C[C@H](COC)O/C=C\[Si](C)(C)C:

| conformer | shape | relative energy (kJ/mol) |
| --- | --- | --- |
| 1 | C1-C2-C3-C4 -117°; C2-C3-C4-O5 172°; C3-C4-O5-C6 175°; C2-C3-O7-C8 -73°; C3-O7-C8-C9 -164° | 0.00 |
| 2 | C1-C2-C3-C4 -116°; C2-C3-C4-O5 167°; C3-C4-O5-C6 85°; C2-C3-O7-C8 -73°; C3-O7-C8-C9 161° | 1.77 |
| 3 | C1-C2-C3-C4 -114°; C2-C3-C4-O5 -52°; C3-C4-O5-C6 -173°; C2-C3-O7-C8 -160°; C3-O7-C8-C9 -154° | 2.08 |
| 4 | C1-C2-C3-C4 -119°; C2-C3-C4-O5 -46°; C3-C4-O5-C6 -77°; C2-C3-O7-C8 -71°; C3-O7-C8-C9 -168° | 3.17 |
| 5 | C1-C2-C3-C4 -112°; C2-C3-C4-O5 69°; C3-C4-O5-C6 -180°; C2-C3-O7-C8 -161°; C3-O7-C8-C9 -162° | 4.00 |

CCC[C@H](Cc1ccccc1)N=O:

| conformer | shape | relative energy (kJ/mol) |
| --- | --- | --- |
| 1 | C1-C2-C3-C4 -180°; C2-C3-C4-C5 -176°; C3-C4-C5-C6 66°; C4-C5-C6-C7 -104°; C3-C4-N12-O13 -127° | 0.00 |
| 2 | C1-C2-C3-C4 177°; C2-C3-C4-C5 -178°; C3-C4-C5-C6 175°; C4-C5-C6-C7 -85°; C3-C4-N12-O13 -121° | 1.28 |
| 3 | C1-C2-C3-C4 63°; C2-C3-C4-C5 -179°; C3-C4-C5-C6 67°; C4-C5-C6-C7 -104°; C3-C4-N12-O13 -123° | 1.81 |
| 4 | C1-C2-C3-C4 60°; C2-C3-C4-C5 178°; C3-C4-C5-C6 175°; C4-C5-C6-C7 -85°; C3-C4-N12-O13 -117° | 2.68 |
| 5 | C1-C2-C3-C4 -177°; C2-C3-C4-C5 -66°; C3-C4-C5-C6 -54°; C4-C5-C6-C7 -76°; C3-C4-N12-O13 0° | 3.65 |

C[C@H]1C[C@H]2CCS[C@H](C(=O)OCCCO)C[C@]2(F)NCN1:

| conformer | shape | relative energy (kJ/mol) |
| --- | --- | --- |
| 1 | S7-C8-C9-O10 -168°; C8-C9-O11-C12 177°; C9-O11-C12-C13 100°; O11-C12-C13-C14 -61°; C12-C13-C14-O15 -59°; hydrogen bond O15-H···O10 2.00 Å | 0.00 |
| 2 | S7-C8-C9-O10 -95°; C8-C9-O11-C12 -178°; C9-O11-C12-C13 -84°; O11-C12-C13-C14 -62°; C12-C13-C14-O15 70° | 12.17 |
| 3 | S7-C8-C9-O10 -63°; C8-C9-O11-C12 179°; C9-O11-C12-C13 -81°; O11-C12-C13-C14 -63°; C12-C13-C14-O15 -61° | 22.10 |
| 4 | S7-C8-C9-O10 -83°; C8-C9-O11-C12 -177°; C9-O11-C12-C13 -180°; O11-C12-C13-C14 179°; C12-C13-C14-O15 180° | 25.56 |
| 5 | S7-C8-C9-O10 -81°; C8-C9-O11-C12 -177°; C9-O11-C12-C13 -100°; O11-C12-C13-C14 68°; C12-C13-C14-O15 -179° | 25.58 |